# Calculated conformers of O=C(Nc1cccnc1)[C@@H]1CC[C@@H]2C[C@H]3CCC[C@@H]3[C@@H]21 (gas phase, atoms numbered as in the SMILES, hydrogens last, from a machine-learned potential, ±0.1 kcal/mol)

conformer  shape                                                  ΔE (kcal/mol)
1          O1-C2-N3-C4 9°; C2-N3-C4-C5 -13°; O1-C2-C10-C11 20°    0.00
2          O1-C2-N3-C4 8°; C2-N3-C4-C5 -13°; O1-C2-C10-C11 44°    0.57
3          O1-C2-N3-C4 -4°; C2-N3-C4-C5 4°; O1-C2-C10-C11 169°    1.09
4          O1-C2-N3-C4 12°; C2-N3-C4-C5 157°; O1-C2-C10-C11 21°   1.39
5          O1-C2-N3-C4 -8°; C2-N3-C4-C5 11°; O1-C2-C10-C11 -166°  1.54